Distorted molecules, calculated positions (Å), relaxed positions (Å), forces (meV/Å, ±9) and work on the way back, half of force times distance (meV). Atoms in the order of the SMILES, hydrogens last

# COC(=O)/C=C/N(C)CCC(C)=O

atom x y z x0 y0 z0 Fx Fy Fz work
C1 3.993 -2.105 2.482 4.005 -2.141 2.404 3861 -2727 -7766 375
O2 2.910 -2.329 1.631 2.854 -2.242 1.566 -2720 2910 259 194
C3 1.981 -1.190 1.795 1.966 -1.233 1.722 -1333 -5957 -4969 319
O4 2.142 -0.343 2.550 2.143 -0.332 2.516 951 3445 3130 -34
C5 0.824 -1.407 0.845 0.829 -1.391 0.829 485 -395 -484 2
C6 -0.183 -0.499 0.840 -0.159 -0.466 0.891 3001 2582 4441 192
N7 -1.324 -0.427 0.261 -1.298 -0.448 0.170 -2607 -2993 -4682 211
C8 -1.573 -1.428 -0.855 -1.530 -1.486 -0.811 3005 -2038 3021 190
C9 -2.193 0.676 0.249 -2.156 0.722 0.239 1224 2850 -754 92
C10 -1.551 1.987 -0.492 -1.592 1.931 -0.495 -1049 -5515 -973 177
C11 -1.577 1.729 -1.991 -1.559 1.767 -2.001 4128 6187 2147 144
C12 -0.670 2.748 -2.758 -0.661 2.705 -2.757 -929 -1783 -931 34
O13 -2.224 0.983 -2.564 -2.232 0.927 -2.559 -3691 -4609 -2602 137
H14 4.523 -1.206 2.244 4.554 -1.228 2.191 326 625 -390 9
H15 4.647 -3.003 2.130 4.610 -3.013 2.175 -611 1590 1474 37
H16 3.778 -2.064 3.401 3.716 -2.141 3.452 -1787 -271 7114 247
H17 0.785 -2.243 0.122 0.817 -2.232 0.155 493 472 844 24
H18 -0.053 0.370 1.604 -0.040 0.347 1.600 -7 -1434 -1184 19
H19 -2.527 -1.307 -1.232 -2.507 -1.346 -1.258 -1700 228 -796 -11
H20 -0.783 -1.406 -1.630 -0.782 -1.458 -1.607 -500 349 298 -6
H21 -1.443 -2.480 -0.334 -1.482 -2.463 -0.329 -508 1873 -1137 23
H22 -2.320 0.986 1.244 -2.303 0.981 1.289 -569 384 1466 27
H23 -3.146 0.416 -0.200 -3.124 0.456 -0.179 117 66 -13 2
H24 -2.166 2.766 -0.321 -2.206 2.813 -0.284 -1926 2857 662 118
H25 -0.569 2.182 -0.204 -0.588 2.166 -0.132 1507 274 801 12
H26 -0.856 3.768 -2.456 -0.832 3.734 -2.442 44 179 32 -2
H27 -0.878 2.552 -3.844 -0.827 2.605 -3.824 318 569 980 33
H28 0.341 2.440 -2.535 0.378 2.466 -2.524 478 278 10 13

Sum of the work: 2579 meV. Energy above the relaxed shape: 2545 meV

# N=C(F)C[N+](=O)[O-]

atom x y z x0 y0 z0 Fx Fy Fz work
N1 -1.229 -1.320 -0.877 -1.229 -1.320 -0.877 341 652 -109 0
C2 -0.738 -0.628 0.040 -0.738 -0.628 0.040 -801 -1947 1491 0
F3 -0.785 -0.957 1.343 -0.785 -0.957 1.343 -722 -1682 1292 0
C4 -0.080 0.617 0.141 -0.083 0.692 -0.175 1525 2309 -9411 1571
N5 1.356 0.656 0.245 1.356 0.656 0.245 359 -554 2592 0
O6 1.901 -0.433 0.300 1.901 -0.433 0.300 517 -207 -580 0
O7 1.878 1.735 0.462 1.878 1.735 0.462 43 128 -560 0
H8 -1.660 -2.167 -0.515 -1.660 -2.167 -0.515 49 63 64 0
H9 -0.090 0.944 -1.230 -0.090 0.944 -1.230 -77 -687 3450 0
H10 -0.550 1.479 0.408 -0.550 1.479 0.408 -1234 1925 1771 0

Sum of the work: 1571 meV. Energy above the relaxed shape: 2023 meV

# C=C[C@H](N)C(=O)NCC(C)C

atom x y z x0 y0 z0 Fx Fy Fz work
C1 -2.632 3.283 -1.673 -2.617 3.272 -1.674 205 196 -466 1
C2 -1.816 2.238 -1.871 -1.805 2.235 -1.861 -73 535 -239 -2
C3 -1.740 1.051 -0.956 -1.731 1.027 -0.965 -181 -786 371 7
N4 -2.459 1.119 0.333 -2.445 1.116 0.302 1301 -201 -815 22
C5 -0.293 0.651 -0.740 -0.257 0.647 -0.761 1748 261 -650 38
O6 0.535 0.692 -1.651 0.532 0.666 -1.694 -632 8 -60 2
N7 0.072 0.270 0.493 0.068 0.282 0.492 -591 245 -549 3
C8 1.386 -0.157 0.808 1.402 -0.178 0.819 1177 -1428 305 26
C9 1.684 -1.668 0.495 1.651 -1.642 0.465 -2095 1139 -1676 75
C10 0.708 -2.577 1.222 0.716 -2.567 1.232 1396 152 1604 14
C11 3.099 -2.001 0.764 3.109 -1.984 0.744 1282 1953 -693 30
H12 -3.316 3.357 -0.835 -3.309 3.323 -0.844 98 -95 -60 2
H13 -2.639 4.124 -2.379 -2.612 4.107 -2.360 27 -465 370 8
H14 -1.137 2.222 -2.738 -1.124 2.215 -2.703 -383 -76 555 7
H15 -2.135 0.170 -1.489 -2.146 0.177 -1.514 -82 270 39 1
H16 -2.326 2.036 0.713 -2.316 2.036 0.706 -98 480 296 -2
H17 -3.418 0.994 0.140 -3.438 1.001 0.153 -1197 -34 35 12
H18 -0.674 0.249 1.134 -0.691 0.225 1.150 -693 -180 1008 16
H19 2.114 0.441 0.258 2.108 0.449 0.277 -136 90 85 2
H20 1.554 -0.061 1.881 1.559 -0.026 1.889 -45 396 82 7
H21 1.455 -1.757 -0.597 1.462 -1.749 -0.606 364 -52 629 -2
H22 0.900 -2.477 2.327 0.881 -2.471 2.308 -290 -178 -819 10
H23 0.882 -3.608 0.964 0.891 -3.607 0.960 80 -417 -104 0
H24 -0.313 -2.361 1.043 -0.329 -2.338 1.027 -940 377 -280 14
H25 3.309 -2.996 0.483 3.325 -3.017 0.477 383 -1160 -220 16
H26 3.795 -1.306 0.186 3.781 -1.340 0.177 -840 -927 658 19
H27 3.318 -1.852 1.806 3.336 -1.860 1.805 218 -101 593 2

Sum of the work: 328 meV. Energy above the relaxed shape: 328 meV

# C=C/C=C/C(=O)OC

atom x y z x0 y0 z0 Fx Fy Fz work
C1 2.570 -2.315 -1.342 2.546 -2.308 -1.381 -904 -245 -181 14
C2 2.164 -1.105 -0.908 2.147 -1.113 -0.928 -1108 -1582 -177 18
C3 0.786 -0.867 -0.465 0.797 -0.856 -0.471 2104 1236 -215 19
C4 0.397 0.339 -0.043 0.382 0.334 -0.013 -1108 -301 657 19
C5 -1.011 0.492 0.445 -1.011 0.518 0.434 642 1653 -385 24
O6 -1.889 -0.315 0.436 -1.870 -0.331 0.433 -314 -1066 6 6
O7 -1.232 1.773 0.851 -1.217 1.779 0.853 708 -452 -49 4
C8 -2.548 2.015 1.313 -2.550 2.036 1.306 -693 758 -1226 13
H9 1.856 -3.170 -1.407 1.860 -3.143 -1.424 710 809 168 11
H10 3.563 -2.468 -1.732 3.559 -2.473 -1.716 102 -65 108 1
H11 2.837 -0.296 -0.907 2.847 -0.288 -0.893 685 905 77 8
H12 0.118 -1.666 -0.483 0.082 -1.670 -0.500 -1106 -1193 -16 22
H13 1.065 1.180 0.039 1.042 1.189 0.045 -17 102 -71 0
H14 -2.799 1.374 2.131 -2.795 1.387 2.143 -148 -326 507 1
H15 -3.278 1.862 0.484 -3.262 1.862 0.503 493 2 656 10
H16 -2.558 3.070 1.589 -2.559 3.076 1.609 -44 -238 141 1

Sum of the work: 169 meV. Energy above the relaxed shape: 169 meV

# CN(C)/C(=C/C1CCC1)C1CC1

atom x y z x0 y0 z0 Fx Fy Fz work
C1 1.527 -1.517 -2.048 1.527 -1.517 -2.048 1513 4941 -2428 0
N2 0.413 -0.597 -2.088 0.413 -0.597 -2.088 -121 210 -33 0
C3 -0.602 -1.028 -3.036 -0.602 -1.028 -3.036 23 7 2 0
C4 -0.083 -0.167 -0.844 -0.083 -0.167 -0.844 -7 -22 -40 0
C5 0.427 -0.569 0.337 0.427 -0.569 0.337 -3 10 21 0
C6 0.002 -0.077 1.674 0.002 -0.077 1.674 19 -14 6 0
C7 -0.127 -1.104 2.827 -0.127 -1.104 2.827 -6 14 6 0
C8 0.414 -0.028 3.792 0.414 -0.028 3.792 1 -17 14 0
C9 1.021 0.684 2.566 1.021 0.684 2.566 0 -10 -4 0
C10 -1.196 0.831 -0.918 -1.196 0.831 -0.918 -1 -16 -12 0
C11 -0.983 2.218 -0.374 -0.983 2.218 -0.374 6 25 18 0
C12 -1.077 2.001 -1.855 -1.077 2.001 -1.855 -13 -4 -4 0
H13 1.857 -1.706 -3.067 1.857 -1.706 -3.067 43 100 -46 0
H14 1.297 -2.363 -1.640 1.266 -2.479 -1.584 -1477 -5311 2578 403
H15 2.352 -1.079 -1.491 2.352 -1.079 -1.491 44 100 -60 0
H16 -1.392 -0.286 -3.100 -1.392 -0.286 -3.100 -14 -3 -4 0
H17 -1.047 -1.990 -2.750 -1.047 -1.990 -2.750 -16 -9 -11 0
H18 -0.149 -1.136 -4.020 -0.149 -1.136 -4.020 -2 -2 14 0
H19 1.226 -1.300 0.352 1.226 -1.300 0.352 9 -10 -2 0
H20 -0.916 0.504 1.609 -0.916 0.504 1.609 -16 15 -5 0
H21 -1.108 -1.534 3.019 -1.108 -1.534 3.019 -3 -2 0 0
H22 0.597 -1.910 2.698 0.597 -1.910 2.698 7 -7 -1 0
H23 1.086 -0.345 4.587 1.086 -0.345 4.587 -1 8 -5 0
H24 -0.398 0.555 4.225 -0.398 0.555 4.225 2 4 -2 0
H25 1.009 1.772 2.535 1.009 1.772 2.535 8 2 1 0
H26 2.034 0.330 2.368 2.034 0.330 2.368 -5 6 1 0
H27 -2.194 0.429 -0.790 -2.194 0.429 -0.790 0 1 0 0
H28 -1.810 2.697 0.128 -1.810 2.697 0.128 10 -6 -11 0
H29 -0.009 2.433 0.038 -0.009 2.433 0.038 -6 1 0 0
H30 -1.969 2.337 -2.363 -1.969 2.337 -2.363 6 -3 3 0
H31 -0.166 2.065 -2.430 -0.166 2.065 -2.430 -2 -3 4 0

Sum of the work: 403 meV. Energy above the relaxed shape: 353 meV